Calculated enthalpies of homolysis of CC1(NC(=O)Nc2nc(Br)ncc2Cl)CCCCN1 (isolated molecules, 298.15 K, machine-learned potential, ±3 kJ/mol)

{"bond": "C-C", "radicals_formed": "[CH3] + O=C(N[C]1CCCCN1)Nc1nc(Br)ncc1Cl", "enthalpy_of_homolysis_kj_per_mol": 331}
{"bond": "C-N", "radicals_formed": "C[C]1CCCCN1 + [NH]C(=O)Nc1nc(Br)ncc1Cl", "enthalpy_of_homolysis_kj_per_mol": 393}
{"bond": "C-N", "radicals_formed": "CC1([NH])CCCCN1 + O=[C]Nc1nc(Br)ncc1Cl", "enthalpy_of_homolysis_kj_per_mol": 431}
{"bond": "C-N", "radicals_formed": "CC1(N[C]=O)CCCCN1 + [NH]c1nc(Br)ncc1Cl", "enthalpy_of_homolysis_kj_per_mol": 390}
{"bond": "C-N", "radicals_formed": "CC1(NC([NH])=O)CCCCN1 + Clc1[c]nc(Br)nc1", "enthalpy_of_homolysis_kj_per_mol": 475}
{"bond": "C-Br", "radicals_formed": "CC1(NC(=O)Nc2n[c]ncc2Cl)CCCCN1 + [Br]", "enthalpy_of_homolysis_kj_per_mol": 329}
{"bond": "C-Cl", "radicals_formed": "CC1(NC(=O)Nc2[c]cnc(Br)n2)CCCCN1 + [Cl]", "enthalpy_of_homolysis_kj_per_mol": 410}
{"bond": "C-H", "radicals_formed": "[CH2]C1(NC(=O)Nc2nc(Br)ncc2Cl)CCCCN1 + [H]", "enthalpy_of_homolysis_kj_per_mol": 433}
{"bond": "N-H", "radicals_formed": "CC1([N]C(=O)Nc2nc(Br)ncc2Cl)CCCCN1 + [H]", "enthalpy_of_homolysis_kj_per_mol": 473}
{"bond": "N-H", "radicals_formed": "CC1(NC(=O)[N]c2nc(Br)ncc2Cl)CCCCN1 + [H]", "enthalpy_of_homolysis_kj_per_mol": 458}
{"bond": "C-H", "radicals_formed": "CC1(NC(=O)Nc2nc(Br)n[c]c2Cl)CCCCN1 + [H]", "enthalpy_of_homolysis_kj_per_mol": 459}
{"bond": "C-H", "radicals_formed": "CC1(NC(=O)Nc2nc(Br)ncc2Cl)[CH]CCCN1 + [H]", "enthalpy_of_homolysis_kj_per_mol": 419}
{"bond": "C-H", "radicals_formed": "CC1(NC(=O)Nc2nc(Br)ncc2Cl)C[CH]CCN1 + [H]", "enthalpy_of_homolysis_kj_per_mol": 415}
{"bond": "C-H", "radicals_formed": "CC1(NC(=O)Nc2nc(Br)ncc2Cl)CC[CH]CN1 + [H]", "enthalpy_of_homolysis_kj_per_mol": 417}
{"bond": "C-H", "radicals_formed": "CC1(NC(=O)Nc2nc(Br)ncc2Cl)CCC[CH]N1 + [H]", "enthalpy_of_homolysis_kj_per_mol": 393}
{"bond": "N-H", "radicals_formed": "CC1(NC(=O)Nc2nc(Br)ncc2Cl)CCCC[N]1 + [H]", "enthalpy_of_homolysis_kj_per_mol": 409}